Computed interaction energies (isolated molecules, molecules kept rigid in the shapes that they have in contact, zero with the same shapes far apart, ±0.4 kJ/mol):

C[C@@H](N)C#N and NC=O (formamide), N···H

distance (Å): interaction energy (kJ/mol)
1.71: -19
1.91: -34
2.11: -37
2.31: -36
2.51: -31
2.81: -25
3.11: -18
3.61: -11
4.11: -7
5.11: -3
6.11: -1
8.11: -1

C/N=C/CO and c1ccccc1 (benzene), C···C

3.25: -10
3.45: -15
3.65: -16
3.85: -15
4.05: -14
4.35: -11
4.65: -8
5.15: -5
5.65: -4
6.65: -2
7.65: -1
9.65: 0

CC1=NNCC1 and C (methane), C···C

3.21: -3
3.41: -7
3.61: -8
3.81: -8
4.01: -7
4.31: -5
4.61: -3
5.11: -2
5.61: -1
6.61: 0
7.61: 0
9.61: 0

C=CCC(N)=O and CNC (dimethylamine), C···N

2.74: -13
2.94: -23
3.14: -25
3.34: -24
3.54: -21
3.84: -17
4.14: -13
4.64: -8
5.14: -5
6.14: -2
7.14: -1
9.14: 0

C=O (formaldehyde) and OCCO (ethylene glycol), O···H

1.53: -5
1.73: -21
1.93: -24
2.13: -23
2.33: -19
2.63: -14
2.93: -10
3.43: -6
3.93: -4
4.93: -2
5.93: -1
7.93: 0

BrC1CC1 and O=c1cccc[nH]1 (2-pyridone), Br···H

2.16: -13
2.36: -27
2.56: -30
2.76: -29
2.96: -25
3.26: -20
3.56: -15
4.06: -9
4.56: -6
5.56: -3
6.56: -2
8.56: -1